Bond dissociation enthalpies, computed (isolated molecules, 298.15 K, ±2 kJ/mol)

N#CC1CCN(C(N)=O)C(=O)C1:

bond	radicals formed	bond dissociation enthalpy (kJ/mol)
C-C	[C]#N + NC(=O)N1CC[CH]CC1=O	484
C-N	N#CC1CC[N]C(=O)C1 + N[C]=O	420
C-N	N#CC1CCN([C]=O)C(=O)C1 + [NH2]	436
C-H	N#C[C]1CCN(C(N)=O)C(=O)C1 + [H]	372
C-H	N#CC1[CH]CN(C(N)=O)C(=O)C1 + [H]	419
C-H	N#CC1C[CH]N(C(N)=O)C(=O)C1 + [H]	394
N-H	N#CC1CCN(C([NH])=O)C(=O)C1 + [H]	478
C-H	N#CC1[CH]C(=O)N(C(N)=O)CC1 + [H]	395

N#CC1CCN(C2CC2)C(=O)C1:

bond	radicals formed	bond dissociation enthalpy (kJ/mol)
C-C	[C]#N + O=C1C[CH]CCN1C1CC1	495
C-N	N#CC1CC[N]C(=O)C1 + [CH]1CC1	427
C-H	N#C[C]1CCN(C2CC2)C(=O)C1 + [H]	378
C-H	N#CC1[CH]CN(C2CC2)C(=O)C1 + [H]	424
C-H	N#CC1C[CH]N(C2CC2)C(=O)C1 + [H]	382
C-H	N#CC1CCN([C]2CC2)C(=O)C1 + [H]	428
C-H	N#CC1CCN(C2[CH]C2)C(=O)C1 + [H]	458
C-H	N#CC1[CH]C(=O)N(C2CC2)CC1 + [H]	400

N#CC1CCN(CN)C(=O)C1:

bond	radicals formed	bond dissociation enthalpy (kJ/mol)
C-C	[C]#N + NCN1CC[CH]CC1=O	494
C-N	N#CC1CC[N]C(=O)C1 + [CH2]N	378
C-N	[CH2]N1CCC(C#N)CC1=O + [NH2]	346
C-H	N#C[C]1CCN(CN)C(=O)C1 + [H]	378
C-H	N#CC1[CH]CN(CN)C(=O)C1 + [H]	422
C-H	N#CC1C[CH]N(CN)C(=O)C1 + [H]	378
C-H	N#CC1CCN([CH]N)C(=O)C1 + [H]	382
N-H	N#CC1CCN(C[NH])C(=O)C1 + [H]	423
C-H	N#CC1[CH]C(=O)N(CN)CC1 + [H]	400